## Calculated torsional profiles of C=C(C)[C@@H]1CN1c1ccc(C#N)cc1 (isolated molecules, the rest relaxed at each angle, atoms numbered as in the SMILES, hydrogens last, machine-learned potential, ±0.004 eV)

C5-N6-C7-C8 angle (degrees)  energy (eV)
-165                         0.177
-150                         0.181
-135                         0.190
-120                         0.193
-105                         0.160
-90                          0.093
-75                          0.033
-60                          0.001
-45                          0.004
-30                          0.039
-15                          0.098
0                            0.153
15                           0.177
30                           0.181
45                           0.190
60                           0.194
75                           0.165
90                           0.108
105                          0.046
120                          0.006
135                          0.000
150                          0.028
165                          0.087
180                          0.151